Enthalpies of homolysis, computed (isolated molecules, 298.15 K, ±1.9 kJ/mol)

COC(=S)CNC(C)=O

bond: radicals formed | enthalpy of homolysis (kJ/mol)
N-H: COC(=S)C[N]C(C)=O + hydrogen atom ([H]) | 456
C-H: [CH2]OC(=S)CNC(C)=O + hydrogen atom ([H]) | 418
C-H: [CH2]C(=O)NCC(=S)OC + hydrogen atom ([H]) | 415
C-O: methoxy radical (C[O]) + CC(=O)NC[C]=S | 406
C-N: COC(=S)C[NH] + acetyl radical (C[C]=O) | 404
C-C: COC(=S)CN[C]=O + methyl radical ([CH3]) | 373
C-N: [CH2]C(=S)OC + CC([NH])=O | 358
C-C: CO[C]=S + [CH2]NC(C)=O | 351
C-H: COC(=S)[CH]NC(C)=O + hydrogen atom ([H]) | 326
C-O: methyl radical ([CH3]) + CC(=O)NCC([O])=S | 266

COC(=S)CO

O-H: COC(=S)C[O] + hydrogen atom ([H]) | 458
C-H: [CH2]OC(=S)CO + hydrogen atom ([H]) | 418
C-O: methoxy radical (C[O]) + OC[C]=S | 406
C-C: CO[C]=S + [CH2]O | 369
C-O: [CH2]C(=S)OC + hydroxyl radical ([OH]) | 355
C-H: COC(=S)[CH]O + hydrogen atom ([H]) | 325
C-O: methyl radical ([CH3]) + [O]C(=S)CO | 271

COC(=S)CP(C)C

C-H: [CH2]OC(=S)CP(C)C + hydrogen atom ([H]) | 415
C-H: [CH2]P(C)CC(=S)OC + hydrogen atom ([H]) | 410
C-O: methoxy radical (C[O]) + CP(C)C[C]=S | 397
C-H: COC(=S)[CH]P(C)C + hydrogen atom ([H]) | 364
C-C: CO[C]=S + [CH2]P(C)C | 363
C-P: COC(=S)C[P]C + methyl radical ([CH3]) | 314
C-P: [CH2]C(=S)OC + C[P]C | 270
C-O: methyl radical ([CH3]) + CP(C)CC([O])=S | 264

COC(=S)C[SiH3]

C-H: [CH2]OC(=S)C[SiH3] + hydrogen atom ([H]) | 416
C-O: methoxy radical (C[O]) + [SiH3]C[C]=S | 396
Si-H: COC(=S)C[SiH2] + hydrogen atom ([H]) | 386
C-H: COC(=S)[CH][SiH3] + hydrogen atom ([H]) | 376
C-C: CO[C]=S + [CH2][SiH3] | 373
C-Si: [CH2]C(=S)OC + [SiH3] | 324
C-O: methyl radical ([CH3]) + [O]C(=S)C[SiH3] | 264

COCCOC(C)=S

C-H: COC[CH]OC(C)=S + hydrogen atom ([H]) | 413
C-H: [CH2]OCCOC(C)=S + hydrogen atom ([H]) | 404
C-O: COCC[O] + C[C]=S | 398
C-H: CO[CH]COC(C)=S + hydrogen atom ([H]) | 393
C-H: [CH2]C(=S)OCCOC + hydrogen atom ([H]) | 384
C-C: COCCO[C]=S + methyl radical ([CH3]) | 378
C-C: [CH2]OC + [CH2]OC(C)=S | 359
C-O: methoxy radical (C[O]) + [CH2]COC(C)=S | 358
C-O: methyl radical ([CH3]) + CC(=S)OCC[O] | 353
C-O: [CH2]COC + CC([O])=S | 270

COCOC(C)=S

C-H: [CH2]OCOC(C)=S + hydrogen atom ([H]) | 410
C-H: CO[CH]OC(C)=S + hydrogen atom ([H]) | 410
C-O: COC[O] + C[C]=S | 385
C-H: [CH2]C(=S)OCOC + hydrogen atom ([H]) | 382
C-C: COCO[C]=S + methyl radical ([CH3]) | 375
C-O: methoxy radical (C[O]) + [CH2]OC(C)=S | 371
C-O: methyl radical ([CH3]) + CC(=S)OC[O] | 330
C-O: [CH2]OC + CC([O])=S | 270

CS(=O)CC(=S)OCN

N-H: CS(=O)CC(=S)OC[NH] + hydrogen atom ([H]) | 439
C-H: [CH2]S(=O)CC(=S)OCN + hydrogen atom ([H]) | 424
C-H: CS(=O)CC(=S)O[CH]N + hydrogen atom ([H]) | 406
C-O: CS(=O)C[C]=S + NC[O] | 396
C-H: CS(=O)[CH]C(=S)OCN + hydrogen atom ([H]) | 390
C-N: [CH2]OC(=S)CS(C)=O + amino radical ([NH2]) | 385
C-C: [CH2]S(C)=O + NCO[C]=S | 362
C-O: CS(=O)CC([O])=S + [CH2]N | 263
C-S: methyl radical ([CH3]) + NCOC(=S)C[S]=O | 230
C-S: C[S]=O + [CH2]C(=S)OCN | 176

CSCC(=S)OCBr

C-H: CSCC(=S)O[CH]Br + hydrogen atom ([H]) | 416
C-H: [CH2]SCC(=S)OCBr + hydrogen atom ([H]) | 397
C-O: CSC[C]=S + [O]CBr | 383
C-C: [CH2]SC + S=[C]OCBr | 348
C-H: CS[CH]C(=S)OCBr + hydrogen atom ([H]) | 340
C-S: methyl radical ([CH3]) + [S]CC(=S)OCBr | 315
C-Br: [CH2]OC(=S)CSC + bromine atom ([Br]) | 282
C-S: C[S] + [CH2]C(=S)OCBr | 256
C-O: CSCC([O])=S + [CH2]Br | 238